Electron affinities of radicals, calculated (gas phase, 298.15 K, ±0.5 kcal/mol)

radical: anion | electron affinity (kcal/mol)
COCC([NH])CC(=O)OC: COCC([NH-])CC(=O)OC | 28.4
COCC(N)[CH]C(=O)OC: COCC(N)[CH-]C(=O)OC | 42.2
COCC([NH])CC(C)=O: COCC([NH-])CC(C)=O | 30.7
COCC(N)[CH]C(C)=O: COCC(N)[CH-]C(C)=O | 44.2
[CH2]C(=O)CC(N)COC: [CH2-]C(=O)CC(N)COC | 47.6
COCC([NH])CC1CC1: COCC([NH-])CC1CC1 | 23.2
COCC([NH])CCCl: COCC([NH-])CCCl | 30.2
COCC([NH])CCO: COCC([NH-])CCO | 35.8
COCC(N)CC[O]: COCC(N)CC[O-] | 46.8
COCC([NH])COC(C)=O: COCC([NH-])COC(C)=O | 28.7
[CH2]C(=O)OCC(N)COC: [CH2-]C(=O)OCC(N)COC | 44.5
COCC([NH])CP(C)C: COCC([NH-])CP(C)C | 27.0
COCC([NH])Cc1ccccc1: COCC([NH-])Cc1ccccc1 | 26.7